Computed bond lengths and angles (gas phase, atoms numbered as in the SMILES, hydrogens last):

CC[C@H]1O[C@H]1O

bond: length (Å)
- C1-C2: 1.524
- C2-C3: 1.498
- C3-O4: 1.456
- O4-C5: 1.410
- C5-O6: 1.374
- C5-C3: 1.462

angle: value (degrees)
- C1-C2-C3: 111.3
- C2-C3-O4: 116.3
- C2-C3-C5: 123.9
- O4-C3-C5: 57.8
- C3-O4-C5: 61.3
- O4-C5-O6: 117.5
- O4-C5-C3: 60.9
- O6-C5-C3: 124.3

CC[C@H]1O[C@@H]1O

bond: length (Å)
- C1-C2: 1.523
- C2-C3: 1.498
- C3-O4: 1.457
- O4-C5: 1.411
- C5-O6: 1.374
- C5-C3: 1.457

angle: value (degrees)
- C1-C2-C3: 111.5
- C2-C3-O4: 115.6
- C2-C3-C5: 123.5
- O4-C3-C5: 57.9
- C3-O4-C5: 61.1
- O4-C5-O6: 117.4
- O4-C5-C3: 61.0
- O6-C5-C3: 124.0

CC[C@H]1O[C@H]1P(C)C

bond: length (Å)
- C1-C2: 1.523
- C2-C3: 1.500
- C3-O4: 1.427
- O4-C5: 1.439
- C5-P6: 1.831
- P6-C7: 1.839
- P6-C8: 1.836
- C5-C3: 1.471

angle: value (degrees)
- C1-C2-C3: 111.4
- C2-C3-O4: 117.2
- C2-C3-C5: 123.2
- O4-C3-C5: 59.5
- C3-O4-C5: 61.7
- O4-C5-P6: 116.2
- O4-C5-C3: 58.7
- P6-C5-C3: 122.8
- C5-P6-C7: 96.9
- C5-P6-C8: 97.5
- C7-P6-C8: 99.2

CC[C@H]1O[C@@H]1P(C)C

bond: length (Å)
- C1-C2: 1.523
- C2-C3: 1.499
- C3-O4: 1.433
- O4-C5: 1.444
- C5-P6: 1.830
- P6-C7: 1.834
- P6-C8: 1.837
- C5-C3: 1.463

angle: value (degrees)
- C1-C2-C3: 111.5
- C2-C3-O4: 115.9
- C2-C3-C5: 122.3
- O4-C3-C5: 59.8
- C3-O4-C5: 61.1
- O4-C5-P6: 119.4
- O4-C5-C3: 59.1
- P6-C5-C3: 124.6
- C5-P6-C7: 100.2
- C5-P6-C8: 97.2
- C7-P6-C8: 99.0